# Geometry (calculated, isolated molecules, Å, at the energy minimum)

23
C9H12OS
C -1.063 -0.216 -2.043
C -1.827 -0.456 1.528
H -0.719 0.816 -1.983
C 1.341 3.194 -1.287
H -0.910 -2.329 0.796
H 0.973 4.131 -1.623
C -0.667 -1.307 1.053
H -1.919 -0.389 -1.395
H -1.302 -0.483 -3.070
H 3.216 0.981 0.075
O -0.284 -2.676 -1.488
H -0.101 -0.189 2.894
C 1.279 0.192 0.509
H -2.805 -0.911 1.561
C 2.262 0.837 -0.434
S 0.276 -1.305 -1.532
H -1.806 0.588 1.250
C 0.355 -0.710 0.168
H 1.311 0.539 1.535
C 1.775 2.136 -0.906
H 2.446 0.194 -1.294
H -1.048 -1.711 3.188
C -0.784 -0.925 2.498
SMILES: C#CC/C=C(/C1CC1)[S@](C)=O

16
C4H6BrF3O2
O 2.284 -1.063 0.781
H 0.377 -1.652 -1.546
C -1.045 0.227 -0.436
F -1.634 1.001 1.712
H -0.263 -1.037 1.111
H 2.075 -1.916 0.379
F -2.423 2.067 0.013
H -0.756 0.623 -1.409
C 0.020 -0.714 0.108
H 1.477 0.769 0.828
F -0.346 2.267 0.539
H -1.963 -0.345 -0.552
Br 2.049 0.420 -1.572
C 1.428 -0.143 0.246
C -1.361 1.395 0.460
O 0.080 -1.899 -0.662
SMILES: O[C@@H](Br)[C@H](O)CC(F)(F)F